## Conformers (calculated, isolated molecules, atoms numbered as in the SMILES, hydrogens last, machine-learned potential, ±0.4 kJ/mol)

### C=C(C)[C@H]1C[C@@H]1P(C)C

| conformer | shape | relative energy (kJ/mol) |
| --- | --- | --- |
| 1 | C1-C2-C4-C5 23°; C5-C6-P7-C8 -161° | 0.0 |
| 2 | C1-C2-C4-C5 -95°; C5-C6-P7-C8 93° | 1.3 |
| 3 | C1-C2-C4-C5 19°; C5-C6-P7-C8 -139° | 7.4 |
| 4 | C1-C2-C4-C5 22°; C5-C6-P7-C8 64° | 8.6 |

### CB(C)Cc1ccc(F)cc1

| conformer | shape | relative energy (kJ/mol) |
| --- | --- | --- |
| 1 | C1-B2-C4-C5 -180°; B2-C4-C5-C6 -89° | 0.0 |
| 2 | C1-B2-C4-C5 -93°; B2-C4-C5-C6 90° | 0.9 |
| 3 | C1-B2-C4-C5 86°; B2-C4-C5-C6 -87° | 0.9 |
| 4 | C1-B2-C4-C5 -88°; B2-C4-C5-C6 -86° | 1.0 |
| 5 | C1-B2-C4-C5 -180°; B2-C4-C5-C6 -89° | 2.9 |

### CCOCS[C@]1(/N=N/c2nnsn2)CN1

| conformer | shape | relative energy (kJ/mol) |
| --- | --- | --- |
| 1 | C1-C2-O3-C4 180°; C2-O3-C4-S5 73°; O3-C4-S5-C6 71°; C4-S5-C6-N7 65°; S5-C6-N7-N8 148° | 0.0 |
| 2 | C1-C2-O3-C4 -178°; C2-O3-C4-S5 171°; O3-C4-S5-C6 -73°; C4-S5-C6-N7 -70°; S5-C6-N7-N8 -139° | 9.0 |
| 3 | C1-C2-O3-C4 179°; C2-O3-C4-S5 -169°; O3-C4-S5-C6 71°; C4-S5-C6-N7 79°; S5-C6-N7-N8 -101° | 17.8 |
| 4 | C1-C2-O3-C4 175°; C2-O3-C4-S5 171°; O3-C4-S5-C6 -86°; C4-S5-C6-N7 68°; S5-C6-N7-N8 -102° | 18.0 |
| 5 | C1-C2-O3-C4 75°; C2-O3-C4-S5 70°; O3-C4-S5-C6 70°; C4-S5-C6-N7 81°; S5-C6-N7-N8 -108° | 21.1 |

### COC(S[C@]1(Cl)[C@H](CO)C[C@@H]1Cl)(C(F)(F)F)C(F)(F)F

| conformer | shape | relative energy (kJ/mol) |
| --- | --- | --- |
| 1 | C1-O2-C3-S4 -159°; O2-C3-S4-C5 16°; C3-S4-C5-Cl6 62°; C5-C7-C8-O9 -61°; C7-C8-O9-H27 73° | 0.0 |
| 2 | C1-O2-C3-S4 -57°; O2-C3-S4-C5 -58°; C3-S4-C5-Cl6 47°; C5-C7-C8-O9 -170°; C7-C8-O9-H27 77° | 0.5 |
| 3 | C1-O2-C3-S4 -157°; O2-C3-S4-C5 -12°; C3-S4-C5-Cl6 -67°; C5-C7-C8-O9 -171°; C7-C8-O9-H27 175° | 3.3 |
| 4 | C1-O2-C3-S4 162°; O2-C3-S4-C5 -14°; C3-S4-C5-Cl6 -66°; C5-C7-C8-O9 78°; C7-C8-O9-H27 -163° | 3.4 |
| 5 | C1-O2-C3-S4 163°; O2-C3-S4-C5 -14°; C3-S4-C5-Cl6 -65°; C5-C7-C8-O9 -171°; C7-C8-O9-H27 176° | 4.6 |

### COC(S[C@]1(Cl)[C@@H](CO)C[C@@H]1Cl)(C(F)(F)F)C(F)(F)F

| conformer | shape | relative energy (kJ/mol) |
| --- | --- | --- |
| 1 | C1-O2-C3-S4 164°; O2-C3-S4-C5 -15°; C3-S4-C5-Cl6 -65°; C5-C7-C8-O9 -64°; C7-C8-O9-H27 71° | 0.0 |
| 2 | C1-O2-C3-S4 63°; O2-C3-S4-C5 55°; C3-S4-C5-Cl6 83°; C5-C7-C8-O9 69°; C7-C8-O9-H27 -69° | 1.1 |
| 3 | C1-O2-C3-S4 162°; O2-C3-S4-C5 1°; C3-S4-C5-Cl6 71°; C5-C7-C8-O9 177°; C7-C8-O9-H27 -65° | 1.9 |
| 4 | C1-O2-C3-S4 165°; O2-C3-S4-C5 -15°; C3-S4-C5-Cl6 -64°; C5-C7-C8-O9 79°; C7-C8-O9-H27 -68° | 3.9 |
| 5 | C1-O2-C3-S4 -159°; O2-C3-S4-C5 -14°; C3-S4-C5-Cl6 -66°; C5-C7-C8-O9 -179°; C7-C8-O9-H27 -176° | 5.7 |

### CCC(=O)N(C)C

| conformer | shape | relative energy (kJ/mol) |
| --- | --- | --- |
| 1 | C1-C2-C3-O4 -1°; C2-C3-N5-C6 11° | 0.0 |
| 2 | C1-C2-C3-O4 -95°; C2-C3-N5-C6 5° | 3.8 |